**Reaction enthalpies from bond strengths (calculated, isolated molecules, 298.15 K, bond dissociation enthalpies in kcal/mol, machine-learned potential, ±0.5 kcal/mol)**

COC(C)N + O (water) → NO (hydroxylamine) + CCOC; broken N-C in COC(C)N 87.4, O-H in O (water) 118.6; formed N-O in NO (hydroxylamine) 63.6, C-H in CCOC 95.0; ΔH 206.0 - 158.6 = 47.4 kcal/mol

COCC(N)CCCl + Cl (hydrogen chloride) → NCl + COCCCCCl; broken N-C in COCC(N)CCCl 87.9, Cl-H in Cl (hydrogen chloride) 103.0; formed N-Cl in NCl 61.3, C-H in COCCCCCl 100.2; ΔH 190.9 - 161.5 = 29.4 kcal/mol

COCC(N)CP(C)C + [H][H] (hydrogen) → COC (dimethyl ether) + CP(C)CCN; broken C-C in COCC(N)CP(C)C 79.7, H-H in [H][H] (hydrogen) 104.1; formed C-H in COC (dimethyl ether) 96.1, C-H in CP(C)CCN 90.2; ΔH 183.8 - 186.3 = -2.5 kcal/mol